**Calculated conformers (isolated molecules, atoms numbered as in the SMILES, hydrogens last, ±0.1 kcal/mol)**

**O=C(Nc1ccccc1)[C@H]1CC[C@@H]2Oc3cnncc3[C@@H]2C1**

{"conformer": "1", "shape": "O1-C2-N3-C4 1°; C2-N3-C4-C5 2°; O1-C2-C10-C11 -66°; C2 on C10 equatorial; O14 on C13 equatorial; C20 on C21 axial", "delta_e_kcal_per_mol": 0.00}
{"conformer": "2", "shape": "O1-C2-N3-C4 -1°; C2-N3-C4-C5 -174°; O1-C2-C10-C11 -55°; C2 on C10 equatorial; O14 on C13 equatorial; C20 on C21 axial", "delta_e_kcal_per_mol": 0.03}
{"conformer": "3", "shape": "O1-C2-N3-C4 -4°; C2-N3-C4-C5 -174°; O1-C2-C10-C11 -40°", "delta_e_kcal_per_mol": 0.17}
{"conformer": "4", "shape": "O1-C2-N3-C4 -1°; C2-N3-C4-C5 180°; O1-C2-C10-C11 -49°", "delta_e_kcal_per_mol": 0.58}

**O=C(Nc1ccccc1)C1CCCCC1**

{"conformer": "1", "shape": "O1-C2-N3-C4 0°; C2-N3-C4-C5 -178°; O1-C2-C10-C11 54°; C2 on C10 equatorial", "delta_e_kcal_per_mol": 0.00}
{"conformer": "2", "shape": "O1-C2-N3-C4 0°; C2-N3-C4-C5 -180°; O1-C2-C10-C11 117°; C2 on C10 equatorial", "delta_e_kcal_per_mol": 1.25}
{"conformer": "3", "shape": "O1-C2-N3-C4 179°; C2-N3-C4-C5 131°; O1-C2-C10-C11 54°; C2 on C10 equatorial", "delta_e_kcal_per_mol": 2.86}
{"conformer": "4", "shape": "O1-C2-N3-C4 179°; C2-N3-C4-C5 -116°; O1-C2-C10-C11 -85°; C2 on C10 equatorial", "delta_e_kcal_per_mol": 3.15}
{"conformer": "5", "shape": "O1-C2-N3-C4 -179°; C2-N3-C4-C5 7°; O1-C2-C10-C11 17°; C2 on C10 equatorial", "delta_e_kcal_per_mol": 4.81}